# Isomers of C9H12O3 (calculated, gas phase, 298.15 K, from a machine-learned potential, ±0.9 kJ/mol)

isomer,ΔH relative to the lowest isomer listed (kJ/mol)
C#CCC[C@H](OC(C)=O)[C@H]1CO1,0
C#CCC[C@H](OC(C)=O)[C@@H]1CO1,3